Conformers (computed, isolated molecules, atoms numbered as in the SMILES, hydrogens last, machine-learned potential, ±0.4 kJ/mol)

**O=C1O[C@H](Cl)C[C@H]1O**

{"conformer": "1", "shape": "C6-C7-O8-H13 153°", "energy_above_the_lowest_kj_per_mol": 0.0}
{"conformer": "2", "shape": "C6-C7-O8-H13 171°", "energy_above_the_lowest_kj_per_mol": 10.9}

**O=C1O[C@H](Cl)C[C@@H]1c1ccccc1**

{"conformer": "1", "shape": "C6-C7-C8-C9 -109°", "energy_above_the_lowest_kj_per_mol": 0.0}
{"conformer": "2", "shape": "C6-C7-C8-C9 5°", "energy_above_the_lowest_kj_per_mol": 1.7}
{"conformer": "3", "shape": "C6-C7-C8-C9 -75°", "energy_above_the_lowest_kj_per_mol": 1.7}

**O=C1O[C@H](F)C[C@H]1C(F)(F)F**

{"conformer": "1", "shape": "C6-C7-C8-F9 -176°", "energy_above_the_lowest_kj_per_mol": 0.0}
{"conformer": "2", "shape": "C6-C7-C8-F9 -64°", "energy_above_the_lowest_kj_per_mol": 8.6}